Reaction enthalpies from bond strengths, calculated (isolated molecules, 298.15 K, bond dissociation enthalpies in kJ/mol, ±3 kJ/mol):

CC(C)(C)CC(C)(C)Cc1ccccc1 + OO -> CC(C)(C)O + CC(C)(CO)Cc1ccccc1
Broken: C-C in CC(C)(C)CC(C)(C)Cc1ccccc1 336.0, O-O in OO 209.5
Formed: C-O in CC(C)(C)O 402.1, C-O in CC(C)(CO)Cc1ccccc1 399.9
ΔH = 545.5 - 802.0 = -256.5 kJ/mol